Isomers (computed, isolated molecules, 298.15 K):

C7H10O4S (±0.2 kcal/mol)

isomer,relative enthalpy (kcal/mol)
C=C[C@@H](C=O)O/C=C\S(C)(=O)=O,3.6
C=C[C@@H](C=O)O/C=C/S(C)(=O)=O,0.0

C18H33N3O2 (±0.3 kcal/mol)

isomer,relative enthalpy (kcal/mol)
O=C(NCN[C@@H]1CCCN1CCO)[C@@H]1CCC[C@H]2CCC[C@H]2C1,0.0
O=C(NCN[C@@H]1CCCN1CCO)[C@@H]1CCC[C@@H]2CCC[C@@H]2C1,0.9
O=C(NCN[C@@H]1CCCN1CCO)[C@@H]1CCC[C@@H]2CCC[C@H]2C1,1.6
O=C(NCN[C@@H]1CCCN1CCO)[C@@H]1CCC[C@H]2CCC[C@@H]2C1,2.8

C11H17B2N3O8 (±0.3 kcal/mol)

isomer,relative enthalpy (kcal/mol)
C[C@@H](c1nc(C(=O)O)ncc1C(N)=O)[C@H](C[C@@H](O)B(O)O)B(O)O,6.4
C[C@@H](c1nc(C(=O)O)ncc1C(N)=O)[C@@H](C[C@@H](O)B(O)O)B(O)O,0.0
C[C@@H](c1nc(C(=O)O)ncc1C(N)=O)[C@@H](C[C@H](O)B(O)O)B(O)O,7.3
C[C@@H](c1nc(C(=O)O)ncc1C(N)=O)[C@H](C[C@H](O)B(O)O)B(O)O,4.2

C9H9NO (±0.2 kcal/mol)

isomer,relative enthalpy (kcal/mol)
C=C/N=C/C=C/c1ccco1,0.0
C=C/N=C\C=C\c1ccco1,3.8
C=C/N=C\C=C/c1ccco1,6.9
C=C/N=C/C=C\c1ccco1,2.1

C17H24NO3PS (±0.3 kcal/mol)

isomer,relative enthalpy (kcal/mol)
CO[C@@]1(P(C)C)Cc2c(cccc2OC(=O)[C@H]2CCCN2)CS1,0.7
CO[C@@]1(P(C)C)Cc2c(cccc2OC(=O)[C@@H]2CCCN2)CS1,0.0

C10H17N4O3P (±0.3 kcal/mol)

isomer,relative enthalpy (kcal/mol)
COCC[C@@H](C(=O)OC)[P@@](CN)c1cncnn1,0.0
COCC[C@@H](C(=O)OC)[P@](CN)c1cncnn1,0.4

C13H20N4OS (±0.3 kcal/mol)

isomer,relative enthalpy (kcal/mol)
CC(C)(NO)[C@@]12CCCC[C@@H]1c1nncnc1CS2,0.0
CC(C)(NO)[C@@]12CCCC[C@H]1c1nncnc1CS2,4.4

C14H16O3 (±0.7 kcal/mol)

isomer,relative enthalpy (kcal/mol)
C=C[C@@H](OC(=O)Cc1ccc(C)cc1)[C@@H]1CO1,27.6
C=C[C@@H](OC/C=C/C(=O)OC)c1ccccc1,26.8
CC(=O)C[C@@H]1CC[C@@H](Oc2ccccc2)C1=O,0.0